Computed bond dissociation enthalpy by substituent (gas phase, 298.15 K, ±0.5 kcal/mol)

substituent: molecule; product; bond dissociation enthalpy (kcal/mol)
cyclopropyl: OCc1ccccc1C1CC1; OCc1ccc[c]c1C1CC1 + [H]; 111.8
bromo: OCc1ccccc1Br; OCc1ccc[c]c1Br + [H]; 113.9
acetoxy: CC(=O)Oc1ccccc1CO; CC(=O)Oc1[c]cccc1CO + [H]; 114.6
ethyl: CCc1ccccc1CO; CCc1[c]cccc1CO + [H]; 112.4
hydroxymethyl: OCc1ccccc1CO; OCc1[c]cccc1CO + [H]; 112.4

nitro: COc1ccccc1[N+](=O)[O-]; COc1[c]cccc1[N+](=O)[O-] + [H]; 112.9
mercapto: COc1ccccc1S; COc1[c]cccc1S + [H]; 112.2
H: anisole, COc1ccccc1; COc1[c]cccc1 + [H]; 112.5
ethynyl: C#Cc1ccccc1OC; C#Cc1ccc[c]c1OC + [H]; 112.7
acetyl: COc1ccccc1C(C)=O; COc1[c]cccc1C(C)=O + [H]; 112.1

4-methylphenyl: CC(=O)OCCc1ccc(C)cc1; [CH2]OC(C)=O + [CH2]c1ccc(C)cc1; 77.6
acetamido: CC(=O)NCCOC(C)=O; [CH2]NC(C)=O + [CH2]OC(C)=O; 84.3
benzyl: CC(=O)OCCCc1ccccc1; [CH2]OC(C)=O + [CH2]Cc1ccccc1; 90.6
tert-butyl: CC(=O)OCCC(C)(C)C; [CH2]OC(C)=O + [CH2]C(C)(C)C; 88.9
4-chlorophenyl: CC(=O)OCCc1ccc(Cl)cc1; [CH2]OC(C)=O + [CH2]c1ccc(Cl)cc1; 77.5